## Geometry and vibrations (calculated, isolated molecules, Å, at the energy minimum)

### C1C[C@H]2CSC[C@@H]2CN1, C7H13NS

Frequencies (harmonic, cm-1): 103, 157, 208, 298, 329, 356, 388, 459, 479, 530, 591, 736, 748, 789, 798, 890, 901, 914, 946, 973, 1019, 1064, 1070, 1097, 1113, 1129, 1151, 1175, 1192, 1202, 1234, 1243, 1281, 1303, 1321, 1332, 1347, 1366, 1393, 1397, 1428, 1483, 1487, 1495, 1500, 1505, 1512, 2930, 2936, 2994, 3032, 3037, 3055, 3056, 3079, 3086, 3088, 3118, 3119, 3544
Zero-point energy: 123.7 kcal/mol
Entropy at 298.15 K (vibrations below 60 cm^-1 counted as 60): 368.4 J/(mol K)
Rotational constants (GHz): 2.974, 1.002, 0.791

22
C1C[C@H]2CSC[C@@H]2CN1 C7H13NS
H 1.9896 0.7873 0.2912
H 1.0665 -1.1442 -2.6009
C 1.5341 -0.1730 0.5434
N 0.9170 -0.5679 -1.7847
H 0.3568 1.9381 1.8445
H 2.7004 -1.2200 -0.9432
H 1.2866 -2.1064 -0.3557
C -0.6966 0.5206 -0.3598
C -0.2425 1.0360 1.9671
H -0.3715 -0.9335 1.1580
S -2.0135 1.4433 1.7746
C 0.0629 0.0320 0.8690
H -0.2704 1.4837 -0.6576
H -1.0133 -0.0973 -2.4089
C -0.5112 -0.4537 -1.5092
H 2.0701 -0.5868 1.3996
H -2.6771 1.4213 -0.5451
C -2.1308 0.7312 0.0938
C 1.6568 -1.1117 -0.6507
H -0.9643 -1.4186 -1.2283
H -0.0780 0.6341 2.9645
H -2.6717 -0.2143 0.1384

### CCO[C@H](C)COC(=O)[C@@]1(C#Cc2ccccc2)CCCCO1, C19H24O4

Frequencies (harmonic, cm-1): 20, 31, 36, 44, 51, 61, 70, 78, 103, 118, 124, 131, 149, 213, 238, 241, 248, 259, 269, 318, 325, 332, 359, 382, 399, 410, 422, 438, 446, 478, 497, 523, 530, 540, 582, 629, 647, 672, 706, 748, 770, 773, 785, 820, 827, 842, 866, 868, 890, 905, 932, 945, 949, 964, 968, 997, 998, 1012, 1014, 1025, 1051, 1065, 1072, 1098, 1102, 1108, 1114, 1131, 1145, 1153, 1172, 1174, 1183, 1200, 1219, 1223, 1237, 1270, 1283, 1301, 1307, 1314, 1323, 1340, 1358, 1364, 1365, 1379, 1380, 1391, 1397, 1409, 1414, 1421, 1426, 1477, 1478, 1487, 1488, 1496, 1498, 1498, 1500, 1508, 1513, 1522, 1530, 1620, 1649, 1823, 2289, 2992, 3010, 3034, 3038, 3041, 3045, 3046, 3046, 3081, 3086, 3093, 3101, 3118, 3119, 3122, 3126, 3128, 3137, 3141, 3180, 3187, 3194, 3201, 3209
Zero-point energy: 249.8 kcal/mol
Entropy at 298.15 K (vibrations below 60 cm^-1 counted as 60): 664.0 J/(mol K)
Rotational constants (GHz): 0.268, 0.224, 0.143

47
CCO[C@H](C)COC(=O)[C@@]1(C#Cc2ccccc2)CCCCO1 C19H24O4
H 1.0114 -3.1896 1.9355
H -0.6683 -2.6974 1.9946
C 0.4063 0.5603 -4.1491
C 0.2503 -0.7678 -2.0279
H 2.5188 -1.2831 2.8062
C -0.4608 0.2574 -1.2421
H -1.0560 0.6894 2.1006
O 0.6176 -1.1538 1.9934
C 1.9979 -0.8405 1.9474
H -2.1120 -1.7901 -4.0204
H 1.3030 -2.4121 4.3303
H -0.0852 -1.2116 -5.2752
H 1.0826 0.9417 -4.9140
C -1.5589 1.5998 1.8022
H 1.8039 -0.9403 -3.4781
H 0.0496 -3.6416 4.1917
C -1.6126 1.9286 0.4419
H 3.1485 0.9820 1.9560
C -2.8282 3.9423 0.9844
C -2.1385 2.4436 2.7402
H 1.8717 0.5584 -2.5427
H -0.1183 1.4192 -3.7225
C -0.6057 -0.4086 -4.7489
H 1.6683 1.0402 2.9272
C -1.4521 -1.0124 -3.6444
C -2.7736 3.6142 2.3354
C 1.2039 -0.1330 -3.0517
H -2.0623 -0.2392 -3.1646
C -2.2503 3.1054 0.0387
H -3.3208 4.8506 0.6674
H 2.5837 -2.4945 0.6561
C 2.1058 0.6690 2.0029
H -3.2235 4.2678 3.0692
C 1.0308 -1.6137 -1.0130
C -1.0033 1.0499 -0.5080
H 1.5689 1.1066 1.1629
C 2.6449 -1.4097 0.6912
O -0.6438 -1.6544 -2.6638
H -2.0954 2.1870 3.7893
H -0.3982 -1.9381 4.3530
C 0.3189 -2.4841 2.4000
H 3.6874 -1.1019 0.6373
O 2.0035 -0.8627 -0.4651
H -2.2883 3.3551 -1.0121
C 0.3209 -2.6245 3.9093
H -1.2525 0.0967 -5.4678
O 0.8100 -2.7606 -0.7526

### COCC/C(O)=C\Cc1ccccc1, C12H16O2

Frequencies (harmonic, cm-1): 12, 22, 40, 77, 89, 140, 182, 217, 236, 252, 296, 312, 349, 411, 418, 457, 476, 555, 576, 605, 628, 645, 709, 749, 783, 810, 853, 858, 873, 910, 943, 986, 992, 1003, 1018, 1037, 1050, 1091, 1098, 1107, 1162, 1171, 1183, 1190, 1196, 1216, 1222, 1254, 1269, 1296, 1307, 1315, 1341, 1369, 1377, 1417, 1455, 1472, 1483, 1485, 1493, 1501, 1512, 1528, 1531, 1632, 1652, 1755, 2992, 3010, 3031, 3037, 3048, 3072, 3073, 3125, 3151, 3164, 3168, 3172, 3185, 3192, 3206, 3702
Zero-point energy: 161.5 kcal/mol
Entropy at 298.15 K (vibrations below 60 cm^-1 counted as 60): 495.0 J/(mol K)
Rotational constants (GHz): 1.399, 0.300, 0.266

30
COCC/C(O)=C\Cc1ccccc1 C12H16O2
C -2.3173 0.1666 -1.2314
H -1.5039 -1.2619 0.1207
O -2.5833 0.2344 -2.6244
H -2.6082 2.3029 -2.7504
H 1.7658 -2.5248 0.7184
C 1.1541 0.7536 1.3544
C 1.6204 -0.5529 1.4996
C 0.9884 -1.2965 -0.8308
H 0.4501 0.9769 0.5633
H 1.2246 2.7729 2.0712
H -2.0851 -1.9405 -1.3968
C 3.0065 0.1926 3.3424
C -3.2329 1.4366 -2.9822
H -0.9080 -0.4405 -3.1368
H -1.7448 1.0491 -0.9225
H 0.1323 -1.9958 1.0040
H 3.7354 -0.0320 4.1086
C 2.5544 -0.8181 2.4995
C 2.5257 1.4884 3.1963
H 2.9332 -1.8256 2.6173
C 1.0982 -1.6669 0.6161
H 2.8744 2.2761 3.8489
C -0.1401 -1.0671 -1.5106
H -3.2636 0.1621 -0.6812
C -1.5345 -1.1059 -0.9552
H -3.4177 1.3992 -4.0510
H -4.1841 1.5325 -2.4530
C 1.5980 1.7660 2.1972
H 1.9143 -1.1979 -1.3851
O -0.0523 -0.7835 -2.8465